**Computed bond dissociation enthalpy by substituent (gas phase, 298.15 K, ±3 kJ/mol)**

substituent: molecule, product, bond dissociation enthalpy (kJ/mol)
- acetamido: CC(=O)NC(CCCl)Cc1ccccc1, CC(=O)N[CH]CCCl + [CH2]c1ccccc1, 304.6
- carbamoyl: NC(=O)C(CCCl)Cc1ccccc1, NC(=O)[CH]CCCl + [CH2]c1ccccc1, 308.6
- methoxy: COC(CCCl)Cc1ccccc1, CO[CH]CCCl + [CH2]c1ccccc1, 311.6
- cyclopropyl: ClCCC(Cc1ccccc1)C1CC1, ClCC[CH]C1CC1 + [CH2]c1ccccc1, 316.2
- hydroxymethyl: OCC(CCCl)Cc1ccccc1, OC[CH]CCCl + [CH2]c1ccccc1, 325.4
- acetoxy: CC(=O)OC(CCCl)Cc1ccccc1, CC(=O)O[CH]CCCl + [CH2]c1ccccc1, 328.6